Length of the O-Si bond by substituent, calculated (isolated molecules)

substituent	molecule	length of the O-Si bond (Å)
cyclobutyl	C1CC(CO[SiH2]C2CC2)C1	1.637
H	CO[SiH2]C1CC1	1.638
hydroxymethyl	OCCO[SiH2]C1CC1	1.643
2-thienyl	c1csc(CO[SiH2]C2CC2)c1	1.648
carbamoyl	NC(=O)CO[SiH2]C1CC1	1.648
cyano	N#CCO[SiH2]C1CC1	1.657
trifluoromethoxy	FC(F)(F)OCO[SiH2]C1CC1	1.658